Distorted molecules: calculated positions (Å), displacements from the relaxed shape (Å), forces (kJ/mol/Å, ±0.9) and work on the way back, half of force times distance (kJ/mol); atoms in the order of the SMILES, hydrogens last

NC(=O)CN(C=O)CCl

Positions:
N1 -1.807 0.835 -1.261
C2 -1.688 0.176 -0.084
O3 -2.381 0.459 0.929
C4 -0.612 -0.862 -0.026
N5 0.721 -0.192 0.156
C6 1.448 0.203 -0.972
O7 0.999 0.113 -2.070
C8 1.227 -0.057 1.487
Cl9 1.925 -1.580 2.156
H10 -1.087 0.677 -1.947
H11 -2.426 1.574 -1.333
H12 -0.552 -1.453 -0.922
H13 -0.766 -1.459 0.813
H14 2.424 0.618 -0.671
H15 2.035 0.685 1.446
H16 0.448 0.275 2.143

Displacements:
N1 -0.020 0.014 -0.013
C2 -0.004 -0.015 -0.029
O3 0.006 0.031 0.020
C4 -0.039 -0.010 -0.027
N5 0.002 0.009 -0.011
C6 0.031 0.016 -0.041
O7 0.008 0.003 -0.002
C8 -0.017 -0.027 0.014
Cl9 0.019 -0.018 0.001
H10 -0.010 -0.002 0.002
H11 -0.008 -0.024 -0.014
H12 -0.009 -0.015 -0.007
H13 -0.017 0.041 -0.040
H14 0.016 0.024 0.021
H15 -0.028 0.004 -0.011
H16 -0.021 -0.018 -0.016

Forces:
N1 140.8 -189.3 36.0
C2 -173.9 147.1 182.5
O3 133.6 -75.2 -198.6
C4 161.6 128.0 -78.4
N5 -36.0 -30.9 -51.6
C6 -48.8 -34.0 295.7
O7 -23.4 2.7 -168.3
C8 65.6 48.9 -104.8
Cl9 -13.5 11.8 -5.8
H10 -11.1 11.2 -18.5
H11 -112.7 142.5 -9.4
H12 -5.0 -22.0 -34.6
H13 -29.1 -102.5 126.4
H14 -0.4 -3.6 -34.8
H15 -19.4 -32.5 26.0
H16 -27.9 -2.2 38.1

Work:
N1 3.0
C2 3.4
O3 2.8
C4 2.7
N5 -0.1
C6 7.1
O7 -0.1
C8 2.0
Cl9 0.2
H10 0.0
H11 1.2
H12 -0.3
H13 4.4
H14 0.4
H15 -0.1
H16 0.0

Sum of the work: 26.5 kJ/mol. Energy above the relaxed shape: 26.5 kJ/mol

C[C@H]1C=C(c2ccc(C(F)(F)F)cc2)C1

Positions:
C1 3.005 2.273 -2.110
C2 1.711 1.442 -2.357
C3 1.687 0.088 -1.656
C4 0.616 0.462 -0.910
C5 -0.214 -0.265 0.084
C6 -1.303 0.413 0.638
C7 -2.092 -0.221 1.593
C8 -1.817 -1.597 1.936
C9 -2.671 -2.247 2.947
F10 -2.016 -3.215 3.594
F11 -3.193 -1.407 3.822
F12 -3.679 -2.901 2.309
C13 -0.752 -2.217 1.366
C14 0.033 -1.576 0.408
C15 0.502 1.837 -1.491
H16 2.912 3.265 -2.503
H17 3.871 1.852 -2.652
H18 3.242 2.336 -1.083
H19 1.557 1.441 -3.416
H20 2.251 -0.782 -1.784
H21 -1.525 1.426 0.357
H22 -2.896 0.254 2.064
H23 -0.490 -3.247 1.607
H24 0.906 -2.095 -0.030
H25 -0.383 2.080 -2.051
H26 0.714 2.651 -0.774

Displacements:
C1 -0.012 0.004 0.004
C2 -0.044 -0.023 0.000
C3 0.019 -0.022 0.030
C4 0.013 0.021 0.020
C5 0.000 -0.012 0.029
C6 -0.017 0.008 -0.022
C7 -0.014 0.021 -0.007
C8 -0.020 -0.039 -0.009
C9 0.005 0.029 0.023
F10 -0.009 0.000 -0.008
F11 0.021 0.035 0.001
F12 0.019 -0.005 -0.003
C13 -0.021 0.013 0.015
C14 -0.021 0.003 -0.006
C15 -0.015 -0.013 -0.010
H16 0.001 -0.019 -0.008
H17 -0.003 0.040 -0.045
H18 0.011 0.013 -0.037
H19 0.039 0.004 0.007
H20 -0.012 0.007 0.004
H21 -0.026 -0.005 -0.035
H22 0.008 -0.020 -0.003
H23 0.026 0.004 -0.021
H24 0.023 0.003 0.016
H25 0.008 -0.004 -0.015
H26 -0.002 0.005 -0.012

Forces:
C1 -28.1 -90.0 -135.1
C2 207.4 45.8 55.9
C3 -146.3 188.6 -6.1
C4 -13.1 -154.3 47.3
C5 27.3 137.2 -119.4
C6 -43.1 -60.1 87.0
C7 125.3 -199.5 -56.6
C8 -40.9 299.7 1.2
C9 -17.7 -134.9 -86.1
F10 13.4 16.6 49.0
F11 -17.4 0.2 20.0
F12 -23.2 42.2 37.2
C13 105.3 -127.1 -74.6
C14 71.4 -67.4 29.6
C15 37.4 54.6 54.4
H16 -29.2 67.3 -14.8
H17 -38.3 -11.9 31.4
H18 21.4 -1.5 113.6
H19 -44.3 -20.6 -64.8
H20 70.3 -108.1 -2.2
H21 6.3 24.5 -8.3
H22 -94.6 68.8 46.9
H23 -23.5 25.0 12.3
H24 -66.5 31.0 27.9
H25 -50.3 -1.8 -13.9
H26 -9.2 -24.7 -31.7

Work:
C1 0.3
C2 5.1
C3 3.6
C4 1.2
C5 2.6
C6 0.8
C7 2.8
C8 5.4
C9 3.0
F10 0.3
F11 0.2
F12 0.4
C13 2.5
C14 0.9
C15 0.9
H16 0.6
H17 0.9
H18 2.0
H19 1.1
H20 0.8
H21 0.0
H22 1.1
H23 0.4
H24 0.5
H25 0.1
H26 -0.1

Sum of the work: 37.3 kJ/mol. Energy above the relaxed shape: 37.3 kJ/mol